# Electron affinities of radicals (computed, gas phase, 298.15 K, machine-learned potential, ±0.6 kcal/mol)

radical: anion, electron affinity (kcal/mol)
- CN(C)c1cccc(C=CC[O])c1: CN(C)c1cccc(C=CC[O-])c1, 51.4
- CN(C)c1cccc(C=CC[S])c1: CN(C)c1cccc(C=CC[S-])c1, 55.1
- COC(=O)[CH]C=Cc1cccc(C#N)c1: COC(=O)[CH-]C=Cc1cccc(C#N)c1, 54.4